**Reaction enthalpies from bond strengths, computed (gas phase, 298.15 K, bond dissociation enthalpies in kcal/mol, from a machine-learned potential, ±0.5 kcal/mol)**

CN(C)c1cnc(S)nc1 + CCl → CSc1ncc(N(C)C)cn1 + Cl; broken S-H in CN(C)c1cnc(S)nc1 86.3, C-Cl in CCl 83.6; formed S-C in CSc1ncc(N(C)C)cn1 73.7, H-Cl in Cl 103.0; ΔH 169.9 - 176.7 = -6.8 kcal/mol